Computed reaction energies (isolated molecules, 298.15 K, from a machine-learned potential, ±3 kJ/mol)

reaction: type; heat of reaction (kJ/mol); Gibbs energy of reaction (kJ/mol)
- O=C(OCCO)c1cccc(S)c1 + ClCl ⇌ O=C(OCCO)c1cccc(S)c1Cl + Cl: chlorination of the aromatic ring; -102; -100
- O=C(OCCO)c1cccc(S)c1 + C ⇌ Cc1cccc(S)c1 + O=COCCO: exchange of groups with methane; 41; 28
- O=C(OCCO)c1cccc(S)c1 + ClCl ⇌ O=C(OCC(O)Cl)c1cccc(S)c1 + Cl: chlorination of a saturated carbon; -141; -136
- O=C(OCCO)c1cccc(S)c1 + O[N+](=O)[O-] ⇌ O=C(OCCO)c1cc(S)cc([N+](=O)[O-])c1 + O: nitration of the aromatic ring with nitric acid; -120; -115
- O=C(OCCO)c1cccc(S)c1 + O[N+](=O)[O-] ⇌ O=C(OCCO)c1cc(S)ccc1[N+](=O)[O-] + O: nitration of the aromatic ring with nitric acid; -105; -97
- O=C(OCCO)c1cccc(S)c1 + ClCl ⇌ O=C(OC(Cl)CO)c1cccc(S)c1 + Cl: chlorination of a saturated carbon; -121; -118
- O=C(OCCO)c1cccc(S)c1 + ClCl ⇌ O=C(OCCO)c1ccc(Cl)c(S)c1 + Cl: chlorination of the aromatic ring; -122; -119
- O=C(OCCO)c1cccc(S)c1 ⇌ O=CCOC(=O)c1cccc(S)c1 + [H][H]: loss of hydrogen from the alcohol; 85; 48
- CS(=O)(=O)C=CCCl + BrBr ⇌ CS(=O)(=O)C(Br)C(Br)CCl: addition of bromine to the C=C bond; -104; -53
- CS(=O)(=O)C=CCCl + Cl ⇌ CS(=O)(=O)CC(Cl)CCl: addition of hydrogen chloride to the C=C bond; -65; -17
- CS(=O)(=O)C=CCCl + O ⇌ CS(=O)(=O)CC(O)CCl: addition of water to the C=C bond; -66; -16
- CS(=O)(=O)C=CCCl + C=CC=C ⇌ CS(=O)(=O)C1CC=CCC1CCl: Diels-Alder reaction with 1,3-butadiene; -178; -113
- CS(=O)(=O)C=CCCl + [H][H] ⇌ CS(=O)(=O)CCCCl: hydrogenation of the C=C bond; -136; -99
- CS(=O)(=O)C=CCCl + ClCl ⇌ CS(=O)(=O)C=CC(Cl)Cl + Cl: chlorination of a saturated carbon; -104; -101
- CS(=O)(=O)C=CCCl + Br ⇌ CS(=O)(=O)C(Br)CCCl: addition of hydrogen bromide to the C=C bond; -71; -24
- CS(=O)(=O)C=CCCl + O ⇌ CS(=O)(=O)C=CCO + Cl: exchange of chlorine for hydroxyl; 20; 22
- OB(O)c1ccccn1 + O[N+](=O)[O-] ⇌ O=[N+]([O-])c1cccc(B(O)O)n1 + O: nitration of the aromatic ring with nitric acid; -121; -116
- OB(O)c1ccccn1 + ClCl ⇌ OB(O)c1cccc(Cl)n1 + Cl: chlorination of the aromatic ring; -129; -127
- OB(O)c1ccccn1 + O[N+](=O)[O-] ⇌ O=[N+]([O-])c1ccc(B(O)O)nc1 + O: nitration of the aromatic ring with nitric acid; -117; -112
- OB(O)c1ccccn1 + ClCl ⇌ OB(O)c1cc(Cl)ccn1 + Cl: chlorination of the aromatic ring; -123; -121
- CN(C)C1CCC(C(=O)O)C1 + CN ⇌ CNC(=O)C1CCC(N(C)C)C1 + O: condensation of the acid with methylamine; -33; -28
- CN(C)C1CCC(C(=O)O)C1 ⇌ CN(C)C1CCCC1 + O=C=O: loss of carbon dioxide; -19; -66
- CN(C)C1CCC(C(=O)O)C1 + C ⇌ CC1CCC(N(C)C)C1 + O=CO: exchange of groups with methane; 40; 31
- CN(C)C1CCC(C(=O)O)C1 + ClCl ⇌ CN(C)C1CCC(C(=O)O)C1Cl + Cl: chlorination of a saturated carbon; -124; -120
- CN(C)C1CCC(C(=O)O)C1 + CO ⇌ COC(=O)C1CCC(N(C)C)C1 + O: esterification with methanol; -20; -15
- CN(C)C1CCC(C(=O)O)C1 + ClCl ⇌ CN(C)C1(Cl)CCC(C(=O)O)C1 + Cl: chlorination of a saturated carbon; -159; -157
- C=CC(S)OC=CC + ClCl ⇌ C=CC(S)OC=CCCl + Cl: chlorination of a saturated carbon; -115; -110
- C=CC(S)OC=CC + Br ⇌ C=CC(S)OC(Br)CC: addition of hydrogen bromide to the C=C bond; -82; -33
- C=CC(S)OC=CC + C=CC=C ⇌ CC=COC(S)C1CC=CCC1: Diels-Alder reaction with 1,3-butadiene; -171; -109
- C=CC(S)OC=CC + O ⇌ CC=COC(S)C(C)O: addition of water to the C=C bond; -61; -13
- C=CC(S)OC=CC + C ⇌ C=COC(S)C=C + CC: exchange of groups with methane; 18; 18
- C=CC(S)OC=CC + [H][H] ⇌ CC=COC(S)CC: hydrogenation of the C=C bond; -131; -92
- C=CC(S)OC=CC + C=CC=C ⇌ C=CC(S)OC1CC=CCC1C: Diels-Alder reaction with 1,3-butadiene; -168; -102
- C=CC(S)OC=CC + Br ⇌ CC=COC(S)CCBr: addition of hydrogen bromide to the C=C bond; -71; -24
- COCN(C)c1nn[nH]c1OC(F)(F)F + ClCl ⇌ COC(Cl)N(C)c1nn[nH]c1OC(F)(F)F + Cl: chlorination of a saturated carbon; -139; -135
- COCN(C)c1nn[nH]c1OC(F)(F)F + ClCl ⇌ CN(COCCl)c1nn[nH]c1OC(F)(F)F + Cl: chlorination of a saturated carbon; -136; -131